Enthalpies of isomers (computed, isolated molecules, 298.15 K)

**C18H25N2OP (±0.9 kcal/mol)**

isomer,relative enthalpy (kcal/mol)
COc1ccc2cc([C@@H](N)CC[C@@H]3C[C@H]3P(C)C)ncc2c1,21.1
C#Cc1cccc(P(C)C)c1C(=O)N[C@@H]1CCCC[C@@H]1CN,20.9
CC[C@@H](c1ccncn1)[C@@H](CC[P@](C)c1ccccc1)OC,12.8
C[C@@H]1NC[C@@]([C@H](C)c2ccc3ccccc3n2)(P(C)C)CO1,0.0

**C5H11O3P (±0.4 kcal/mol)**

isomer,relative enthalpy (kcal/mol)
COC[P@@H]CC(=O)OC,59.1
CP(C)[C@@H](O)[C@H](O)C=O,53.0
COCC[P@@H]OC(C)=O,41.6
C=CCOP(OC)OC,35.6
C/C=C/P(=O)(OC)OC,0.0

**C15H20BrNO3S (±0.3 kcal/mol)**

isomer,relative enthalpy (kcal/mol)
C#C[C@@H]1[C@@H]2CNCS[C@@H]2[C@H](C(=O)OC)[C@@H]2CCOC[C@]12Br,12.0
C#C[C@@H]1[C@@H]2CNCS[C@@H]2[C@H](C(=O)OC)[C@H]2CCOC[C@]12Br,8.9
C#C[C@@H]1[C@@H]2CNCS[C@H]2[C@@H](C(=O)OC)[C@H]2CCOC[C@]12Br,4.4
C#C[C@@H]1[C@H]2CNCS[C@@H]2[C@@H](C(=O)OC)[C@@H]2CCOC[C@]12Br,0.0

**C13H20N4S (±0.3 kcal/mol)**

isomer,relative enthalpy (kcal/mol)
C1Cc2nnsc2[C@@H](CC[C@]23CCNC[C@@H]2N3)C1,42.6
C1Cc2nnsc2[C@@H](CC[C@]23CCNC[C@H]2N3)C1,1.4
C1Cc2nnsc2[C@@H](CC[C@@]23CCNC[C@@H]2N3)C1,0.0

**C11H22N4O (±0.3 kcal/mol)**

isomer,relative enthalpy (kcal/mol)
CN(C)[C@@H]1NCN[C@H]2CCCC[C@@]21C(N)=O,7.1
CN(C)[C@@H]1NCN[C@H]2CCCC[C@]21C(N)=O,5.5
CN(C)[C@@H]1NCN[C@@H]2CCCC[C@@]21C(N)=O,1.7
CN(C)[C@@H]1NCN[C@@H]2CCCC[C@]21C(N)=O,0.0

**C14H24N2O2 (±0.8 kcal/mol)**

isomer,relative enthalpy (kcal/mol)
CO[C@@]1(NC(C)=O)C[C@@]23CC[C@@H]2C[C@H]3CCCN1,71.2
C1C[C@@H]2CCO[C@]2(CO[C@H]2C[C@@H]3CCN[C@@H]3N2)C1,49.9
CC(=O)N[C@@H]1CCC[C@H]1C(=O)NC1CCCCC1,0.0

**C9H8N6O2S (±0.8 kcal/mol)**

isomer,relative enthalpy (kcal/mol)
CS(=O)(=O)c1cc(NCC#N)c2nnncc2n1,76.2
N#Cc1ncn(CCOC=O)c1Nc1nncs1,45.1
CC(=O)N(C(=O)Nc1ncns1)c1cnccn1,0.0

**C4H5BrF3N (±0.19 kcal/mol)**

isomer,relative enthalpy (kcal/mol)
C[C@@]1(Br)N[C@@H]1C(F)(F)F,1.8
C[C@@]1(Br)N[C@H]1C(F)(F)F,0.0